Computed enthalpies of homolysis (isolated molecules, 298.15 K, ±2 kJ/mol)

C1CC2CCSC2CS1:

| bond | radicals formed | enthalpy of homolysis (kJ/mol) |
| --- | --- | --- |
| C-H | C1CC2CCS[C]2CS1 + hydrogen atom, [H] | 377.5 |
| C-H | [CH]1CC2CCSCC2S1 + hydrogen atom, [H] | 382.6 |
| C-H | [CH]1CC2CCSC2CS1 + hydrogen atom, [H] | 389.6 |
| C-H | [CH]1SCCC2CCSC12 + hydrogen atom, [H] | 390.0 |
| C-H | C1C[C]2CCSC2CS1 + hydrogen atom, [H] | 404.4 |
| C-H | [CH]1CSCC2SCCC12 + hydrogen atom, [H] | 412.7 |
| C-H | [CH]1CSC2CSCCC12 + hydrogen atom, [H] | 413.4 |

C1CC2CCSC2N1:

| bond | radicals formed | enthalpy of homolysis (kJ/mol) |
| --- | --- | --- |
| C-H | [CH]1CC2CCNC2S1 + hydrogen atom, [H] | 386.3 |
| C-H | C1CC2CCS[C]2N1 + hydrogen atom, [H] | 386.9 |
| C-H | [CH]1CC2CCSC2N1 + hydrogen atom, [H] | 389.1 |
| N-H | C1CC2CCSC2[N]1 + hydrogen atom, [H] | 397.8 |
| C-H | [CH]1CNC2SCCC12 + hydrogen atom, [H] | 409.5 |
| C-H | C1C[C]2CCSC2N1 + hydrogen atom, [H] | 414.0 |
| C-H | [CH]1CSC2NCCC12 + hydrogen atom, [H] | 415.8 |

C1CC2CCSC2S1:

| bond | radicals formed | enthalpy of homolysis (kJ/mol) |
| --- | --- | --- |
| C-H | C1CC2CCS[C]2S1 + hydrogen atom, [H] | 369.3 |
| C-H | [CH]1CC2CCSC2S1 + hydrogen atom, [H] | 380.5 |
| C-H | C1C[C]2CCSC2S1 + hydrogen atom, [H] | 409.2 |
| C-H | [CH]1CSC2SCCC12 + hydrogen atom, [H] | 411.7 |

C1CC2CCSCC2N1:

| bond | radicals formed | enthalpy of homolysis (kJ/mol) |
| --- | --- | --- |
| C-H | C1CC2CCSC[C]2N1 + hydrogen atom, [H] | 370.4 |
| C-H | [CH]1CC2CCSCC2N1 + hydrogen atom, [H] | 380.1 |
| N-H | C1CC2CCSCC2[N]1 + hydrogen atom, [H] | 386.7 |
| C-H | [CH]1CC2CCNC2CS1 + hydrogen atom, [H] | 389.6 |
| C-H | [CH]1SCCC2CCNC12 + hydrogen atom, [H] | 391.6 |
| C-H | C1C[C]2CCSCC2N1 + hydrogen atom, [H] | 398.6 |
| C-H | [CH]1CSCC2NCCC12 + hydrogen atom, [H] | 407.7 |
| C-H | [CH]1CNC2CSCCC12 + hydrogen atom, [H] | 412.6 |

C1CC2CCSCC2O1:

| bond | radicals formed | enthalpy of homolysis (kJ/mol) |
| --- | --- | --- |
| C-H | C1CC2CCSC[C]2O1 + hydrogen atom, [H] | 382.3 |
| C-H | [CH]1CC2CCOC2CS1 + hydrogen atom, [H] | 387.6 |
| C-H | [CH]1CC2CCSCC2O1 + hydrogen atom, [H] | 393.5 |
| C-H | [CH]1SCCC2CCOC12 + hydrogen atom, [H] | 395.6 |
| C-H | C1C[C]2CCSCC2O1 + hydrogen atom, [H] | 400.6 |
| C-H | [CH]1CSCC2OCCC12 + hydrogen atom, [H] | 413.4 |
| C-H | [CH]1COC2CSCCC12 + hydrogen atom, [H] | 414.0 |

C1CC2CCSCCC2O1:

| bond | radicals formed | enthalpy of homolysis (kJ/mol) |
| --- | --- | --- |
| C-H | [CH]1CC2CCOC2CCS1 + hydrogen atom, [H] | 383.9 |
| C-H | [CH]1CC2OCCC2CCS1 + hydrogen atom, [H] | 384.7 |
| C-H | C1CC2CCSCC[C]2O1 + hydrogen atom, [H] | 386.5 |
| C-H | [CH]1CC2CCSCCC2O1 + hydrogen atom, [H] | 390.5 |
| C-H | C1C[C]2CCSCCC2O1 + hydrogen atom, [H] | 397.1 |
| C-H | [CH]1CSCCC2OCCC12 + hydrogen atom, [H] | 405.2 |
| C-H | [CH]1COC2CCSCCC12 + hydrogen atom, [H] | 409.3 |
| C-H | [CH]1CSCCC2CCOC12 + hydrogen atom, [H] | 410.1 |